**Bond strengths, computed (isolated molecules, 298.15 K, some bonds left out, from a machine-learned potential, ±0.5 kcal/mol)**

**O=[N+]([O-])C1CCN(O)CC1**

| bond | radicals formed | bond dissociation enthalpy (kcal/mol) |
| --- | --- | --- |
| C-H | O=[N+]([O-])C1[CH]CN(O)CC1 + hydrogen atom, [H] | 101.3 |
| C-H | O=[N+]([O-])C1C[CH]N(O)CC1 + hydrogen atom, [H] | 95.3 |
| C-H | O=[N+]([O-])[C]1CCN(O)CC1 + hydrogen atom, [H] | 94.2 |
| O-H | [O]N1CCC([N+](=O)[O-])CC1 + hydrogen atom, [H] | 76.2 |
| N-O | O=[N+]([O-])C1CC[N]CC1 + hydroxyl radical, [OH] | 64.0 |
| C-N | O=[N+][O-] + ON1CC[CH]CC1 | 62.2 |

**O=[N+]([O-])N1CCC(Br)CC1**

| bond | radicals formed | bond dissociation enthalpy (kcal/mol) |
| --- | --- | --- |
| C-H | O=[N+]([O-])N1CC[C](Br)CC1 + hydrogen atom, [H] | 98.1 |
| C-H | O=[N+]([O-])N1C[CH]C(Br)CC1 + hydrogen atom, [H] | 97.9 |
| C-H | O=[N+]([O-])N1[CH]CC(Br)CC1 + hydrogen atom, [H] | 94.4 |
| C-Br | O=[N+]([O-])N1CC[CH]CC1 + bromine atom, [Br] | 71.5 |
| N-N | O=[N+][O-] + BrC1CC[N]CC1 | 48.8 |

**O=[N+]([O-])N1CCC(C2CC2)CC1**

| bond | radicals formed | bond dissociation enthalpy (kcal/mol) |
| --- | --- | --- |
| C-H | O=[N+]([O-])N1CCC(C2[CH]C2)CC1 + hydrogen atom, [H] | 109.0 |
| C-H | O=[N+]([O-])N1CCC([C]2CC2)CC1 + hydrogen atom, [H] | 106.6 |
| C-H | O=[N+]([O-])N1C[CH]C(C2CC2)CC1 + hydrogen atom, [H] | 100.6 |
| C-C | O=[N+]([O-])N1CC[CH]CC1 + [CH]1CC1 | 98.2 |
| C-H | O=[N+]([O-])N1CC[C](C2CC2)CC1 + hydrogen atom, [H] | 96.9 |
| C-H | O=[N+]([O-])N1[CH]CC(C2CC2)CC1 + hydrogen atom, [H] | 92.8 |
| N-N | O=[N+][O-] + C1CC(C2CC2)CC[N]1 | 48.8 |

**OC1CCN(Br)CC1**

| bond | radicals formed | bond dissociation enthalpy (kcal/mol) |
| --- | --- | --- |
| O-H | [O]C1CCN(Br)CC1 + hydrogen atom, [H] | 106.3 |
| C-H | OC1[CH]CN(Br)CC1 + hydrogen atom, [H] | 101.0 |
| C-O | hydroxyl radical, [OH] + BrN1CC[CH]CC1 | 95.7 |
| C-H | O[C]1CCN(Br)CC1 + hydrogen atom, [H] | 94.4 |
| Br-N | OC1CC[N]CC1 + bromine atom, [Br] | 48.7 |